# Bond lengths and angles of O=C(OC1CCCCC1)c1ccccc1CCCc1c[nH]nn1 (calculated, gas phase, atoms numbered as in the SMILES, hydrogens last)

| bond | length (Å) |
| --- | --- |
| O1=C2 | 1.209 |
| C2-O3 | 1.335 |
| O3-C4 | 1.454 |
| C4-C5 | 1.520 |
| C5-C6 | 1.526 |
| C6-C7 | 1.525 |
| C7-C8 | 1.525 |
| C8-C9 | 1.526 |
| C2-C10 | 1.499 |
| C10:C11 | 1.399 |
| C11:C12 | 1.385 |
| C12:C13 | 1.389 |
| C13:C14 | 1.387 |
| C14:C15 | 1.400 |
| C15-C16 | 1.512 |
| C16-C17 | 1.538 |
| C17-C18 | 1.532 |
| C18-C19 | 1.494 |
| C19:C20 | 1.371 |
| C20:N21 | 1.351 |
| N21:N22 | 1.338 |
| N22:N23 | 1.303 |
| C9-C4 | 1.517 |
| C15:C10 | 1.408 |
| N23:C19 | 1.366 |

| angle | value (degrees) |
| --- | --- |
| O1-C2-O3 | 123.4 |
| O1-C2-C10 | 122.4 |
| O3-C2-C10 | 114.2 |
| C2-O3-C4 | 115.6 |
| O3-C4-C5 | 109.5 |
| O3-C4-C9 | 106.3 |
| C5-C4-C9 | 112.2 |
| C4-C5-C6 | 111.9 |
| C5-C6-C7 | 111.1 |
| C6-C7-C8 | 110.8 |
| C7-C8-C9 | 111.1 |
| C8-C9-C4 | 112.3 |
| C2-C10-C11 | 113.6 |
| C2-C10-C15 | 126.5 |